Relaxed molecules: calculated positions (Å); atoms in the order of the SMILES, hydrogens last

# C=C(/C=C/C#CC)c1cccs1

atom x y z
C1 1.063 -1.297 -2.379
C2 0.783 -0.603 -1.260
C3 -0.327 -1.018 -0.407
C4 -0.825 -0.310 0.624
C5 -1.930 -0.750 1.403
C6 -2.871 -1.092 2.081
C7 -4.011 -1.510 2.891
C8 1.581 0.591 -0.932
C9 1.878 1.637 -1.768
C10 2.732 2.603 -1.171
C11 3.075 2.272 0.108
S12 2.358 0.796 0.593
H13 0.464 -2.150 -2.663
H14 1.890 -1.018 -3.015
H15 -0.790 -1.964 -0.661
H16 -0.389 0.645 0.886
H17 -4.913 -0.984 2.582
H18 -4.187 -2.578 2.787
H19 -3.836 -1.293 3.943
H20 1.482 1.706 -2.769
H21 3.070 3.500 -1.665
H22 3.703 2.818 0.792

Double bonds: C1=C2, C3=C4
Triple bond: C5#C6
Aromatic bonds: C8:C9, C8:S12, C9:C10, C10:C11, C11:S12

C3=C4 E: C2 and C5 on opposite sides

# C=C(C)/C(CCc1ccccc1)=N/C

atom x y z
C1 2.446 -0.695 2.197
C2 1.532 0.271 2.026
C3 0.852 0.910 3.199
C4 1.143 0.762 0.679
C5 1.680 0.043 -0.538
C6 0.971 -1.304 -0.789
C7 -0.489 -1.125 -1.095
C8 -1.430 -1.058 -0.067
C9 -2.769 -0.808 -0.344
C10 -3.188 -0.630 -1.659
C11 -2.261 -0.709 -2.693
C12 -0.923 -0.954 -2.410
N13 0.338 1.756 0.658
C14 -0.114 2.303 -0.612
H15 2.712 -1.028 3.190
H16 2.954 -1.171 1.371
H17 1.044 1.981 3.217
H18 1.199 0.463 4.128
H19 -0.229 0.796 3.124
H20 2.749 -0.134 -0.414
H21 1.561 0.672 -1.418
H22 1.088 -1.940 0.088
H23 1.463 -1.803 -1.625
H24 -1.107 -1.191 0.957
H25 -3.484 -0.753 0.464
H26 -4.229 -0.434 -1.875
H27 -2.581 -0.579 -3.718
H28 -0.204 -1.010 -3.218
H29 -0.718 1.580 -1.163
H30 0.720 2.608 -1.249
H31 -0.725 3.178 -0.411

Double bonds: C1=C2, C4=N13
Aromatic bonds: C7:C8, C7:C12, C8:C9, C9:C10, C10:C11, C11:C12

C4=N13 E: C2 and C14 on opposite sides

# C=C=Cc1ccc([N+](=O)[O-])cc1

atom x y z
C1 3.138 -2.312 -1.059
C2 2.569 -1.476 -0.233
C3 1.989 -0.635 0.592
C4 0.646 -0.072 0.397
C5 0.135 0.813 1.349
C6 -1.129 1.367 1.202
C7 -1.875 1.023 0.088
N8 -3.211 1.603 -0.078
O9 -3.606 2.372 0.787
O10 -3.848 1.284 -1.070
C11 -1.399 0.146 -0.877
C12 -0.137 -0.398 -0.717
H13 3.750 -1.954 -1.876
H14 3.016 -3.380 -0.943
H15 2.527 -0.329 1.481
H16 0.733 1.072 2.212
H17 -1.537 2.052 1.929
H18 -2.016 -0.094 -1.728
H19 0.252 -1.082 -1.457

Double bonds: C1=C2, C2=C3, N8=O9
Aromatic bonds: C4:C5, C4:C12, C5:C6, C6:C7, C7:C11, C11:C12

# CO/C=C/[C@H](O)CCl

atom x y z
C1 2.818 -0.741 0.240
O2 1.977 -1.447 -0.653
C3 0.728 -0.959 -0.791
C4 0.190 0.095 -0.171
C5 -1.226 0.494 -0.420
O6 -1.231 1.855 -0.811
C7 -2.040 0.292 0.847
Cl8 -3.733 0.825 0.599
H9 3.772 -1.255 0.233
H10 2.948 0.291 -0.088
H11 2.401 -0.748 1.250
H12 0.163 -1.546 -1.502
H13 0.748 0.705 0.525
H14 -1.654 -0.133 -1.209
H15 -2.149 2.144 -0.837
H16 -1.639 0.887 1.663
H17 -2.073 -0.757 1.124

Double bond: C3=C4

C5 [C@H]: H14, O6, C7 anticlockwise seen from C4
C3=C4 E: O2 and C5 on opposite sides